# Computed bond dissociation enthalpies (gas phase, 298.15 K, some bonds left out, machine-learned potential, ±1.8 kJ/mol)

## OC1CC1C=CBr

| bond | radicals formed | bond dissociation enthalpy (kJ/mol) |
| --- | --- | --- |
| C-C | OC1[CH]C1 + [CH]=CBr | 461.1 |
| C-H | OC1CC1C=[C]Br + [H] | 457.8 |
| C-H | OC1[CH]C1C=CBr + [H] | 453.7 |
| C-H | OC1CC1[C]=CBr + [H] | 432.9 |
| C-O | [OH] + BrC=CC1[CH]C1 | 429.8 |
| C-H | O[C]1CC1C=CBr + [H] | 427.4 |
| C-H | OC1C[C]1C=CBr + [H] | 393.5 |
| C-Br | [CH]=CC1CC1O + [Br] | 338.9 |

## OC1CC1C=CS

| bond | radicals formed | bond dissociation enthalpy (kJ/mol) |
| --- | --- | --- |
| C-C | OC1[CH]C1 + [CH]=CS | 465.5 |
| C-H | OC1[CH]C1C=CS + [H] | 454.7 |
| C-H | OC1CC1[C]=CS + [H] | 442.0 |
| C-H | OC1CC1C=[C]S + [H] | 439.6 |
| C-O | [OH] + SC=CC1[CH]C1 | 430.6 |
| C-H | O[C]1CC1C=CS + [H] | 427.5 |
| C-H | OC1C[C]1C=CS + [H] | 386.4 |
| C-S | [CH]=CC1CC1O + [SH] | 365.4 |
| S-H | OC1CC1C=C[S] + [H] | 327.1 |

## OC=CC1CC1c1ccc(F)cc1

| bond | radicals formed | bond dissociation enthalpy (kJ/mol) |
| --- | --- | --- |
| C-F | OC=CC1CC1c1cc[c]cc1 + [F] | 524.5 |
| C-H | OC=CC1CC1c1c[c]c(F)cc1 + [H] | 482.5 |
| C-H | OC=CC1CC1c1[c]cc(F)cc1 + [H] | 477.8 |
| C-C | OC=CC1[CH]C1 + Fc1cc[c]cc1 | 472.4 |
| C-C | [CH]=CO + Fc1ccc(C2[CH]C2)cc1 | 464.5 |
| C-H | O[C]=CC1CC1c1ccc(F)cc1 + [H] | 461.0 |
| C-O | [OH] + [CH]=CC1CC1c1ccc(F)cc1 | 458.4 |
| C-H | OC=[C]C1CC1c1ccc(F)cc1 + [H] | 453.3 |
| C-H | OC=CC1[CH]C1c1ccc(F)cc1 + [H] | 452.2 |
| C-H | OC=CC1C[C]1c1ccc(F)cc1 + [H] | 409.1 |
| C-H | OC=C[C]1CC1c1ccc(F)cc1 + [H] | 383.4 |
| O-H | [O]C=CC1CC1c1ccc(F)cc1 + [H] | 337.7 |